Geometry of CC(C)(CCl)c1ccc(S(N)(=O)=O)c2ccc(Cl)cc12, C14H15Cl2NO2S, computed (gas phase, Å, at the energy minimum)

35
CC(C)(CCl)c1ccc(S(N)(=O)=O)c2ccc(Cl)cc12
C -0.528 1.429 1.827
C 2.167 -0.695 0.129
H 3.177 -1.002 0.358
H -1.416 3.397 1.985
C -0.464 0.104 -0.435
C 0.167 0.539 0.788
Cl -1.460 -0.846 3.096
N 1.739 -3.564 -2.073
O 2.502 -1.665 -3.426
H -2.188 1.378 3.200
H 0.181 -1.717 -3.272
C 0.252 -0.720 -1.357
C -1.790 0.764 2.395
H -2.568 0.605 1.660
C -2.364 0.033 -1.950
H -2.389 1.082 -0.141
H 1.277 2.273 2.705
Cl -3.990 0.496 -2.321
H 1.966 0.421 1.925
C -1.660 -0.765 -2.863
H 1.719 -3.958 -3.003
C -1.794 0.460 -0.781
O 3.824 -2.319 -1.428
H -2.129 -1.076 -3.784
H -0.005 3.321 0.931
C -0.911 2.794 1.229
C -0.375 -1.127 -2.563
C 1.457 0.127 1.023
S 2.567 -2.142 -2.081
H -1.555 2.734 0.357
H 0.674 0.842 3.561
C 1.583 -1.114 -1.033
C 0.382 1.739 3.021
H -0.161 2.385 3.711
H 2.112 -4.211 -1.392

Rotational constants (GHz): 0.314, 0.203, 0.144